## Bonds broken and formed (calculated, gas phase, 298.15 K, bond dissociation enthalpies in kJ/mol, ±2 kJ/mol)

C#CC=CC=CCF + N → C#CC=CN + C=CCF: ΔH 30.5 kJ/mol
  broken: C-C in C#CC=CC=CCF 501.9, N-H in N 448.6
  formed: C-N in C#CC=CN 452.8, C-H in C=CCF 467.2

FC(F)(F)OC=CP + CCl → CP + FC(F)(F)OC=CCl: ΔH 7.4 kJ/mol
  broken: P-C in FC(F)(F)OC=CP 357.8, C-Cl in CCl 349.7
  formed: P-C in CP 299.9, C-Cl in FC(F)(F)OC=CCl 400.2